## Conformers (computed, gas phase, atoms numbered as in the SMILES, hydrogens last, from a machine-learned potential, ±0.1 kcal/mol)

### C(=C(/c1ccccc1)C1CC1)/C1CC1

conformer	shape	relative energy (kcal/mol)
1	C1-C2-C3-C4 -47°; C1-C2-C9-C10 -16°; C2-C1-C12-C13 137°	0.00
2	C1-C2-C3-C4 138°; C1-C2-C9-C10 -15°; C2-C1-C12-C13 -114°	1.68
3	C1-C2-C3-C4 -46°; C1-C2-C9-C10 107°; C2-C1-C12-C13 -114°	2.41

### C(=C(\c1ccccc1)C1CC1)/C1CC1

conformer	shape	relative energy (kcal/mol)
1	C1-C2-C3-C4 -33°; C1-C2-C9-C10 130°; C2-C1-C12-C13 -145°	0.00
2	C1-C2-C3-C4 -105°; C1-C2-C9-C10 -134°; C2-C1-C12-C13 57°	2.23
3	C1-C2-C3-C4 33°; C1-C2-C9-C10 -56°; C2-C1-C12-C13 -52°	2.59

### C(=C(/c1ccccc1)C1CC1)/C1CCC1

conformer	shape	relative energy (kcal/mol)
1	C1-C2-C3-C4 123°; C1-C2-C9-C10 94°; C2-C1-C12-C13 -140°	0.00
2	C1-C2-C3-C4 -82°; C1-C2-C9-C10 96°; C2-C1-C12-C13 -129°	0.40
3	C1-C2-C3-C4 -48°; C1-C2-C9-C10 -17°; C2-C1-C12-C13 -35°	0.58
4	C1-C2-C3-C4 -125°; C1-C2-C9-C10 -98°; C2-C1-C12-C13 -120°	1.18
5	C1-C2-C3-C4 -92°; C1-C2-C9-C10 28°; C2-C1-C12-C13 -127°	1.51

### C(=C(/c1ccccc1)C1CC1)/c1ccccc1

conformer	shape	relative energy (kcal/mol)
1	C1-C2-C3-C4 107°; C1-C2-C9-C10 -152°; C2-C1-C12-C13 152°	0.00
2	C1-C2-C3-C4 -51°; C1-C2-C9-C10 -16°; C2-C1-C12-C13 -35°	0.18
3	C1-C2-C3-C4 125°; C1-C2-C9-C10 29°; C2-C1-C12-C13 -36°	0.97